## Conformers, computed (gas phase, atoms numbered as in the SMILES, hydrogens last, from a machine-learned potential, ±0.004 eV)

### CS(=O)(=O)[C@@H]1CC[C@H](Cl)C[C@H]1N

conformer: shape | ΔE (eV)
1: C1-S2-C5-C6 -146°; C10-C11-N12-H25 -156°; S2 on C5 equatorial; Cl9 on C8 axial; N12 on C11 equatorial | 0.000
2: C1-S2-C5-C6 62°; C10-C11-N12-H25 177°; S2 on C5 equatorial; Cl9 on C8 axial; N12 on C11 equatorial; hydrogen bond N12-H···O3 2.08 Å | 0.019
3: C1-S2-C5-C6 -60°; C10-C11-N12-H25 178°; S2 on C5 equatorial; Cl9 on C8 axial; N12 on C11 equatorial; hydrogen bond N12-H···O4 2.20 Å | 0.076
4: C1-S2-C5-C6 -62°; C10-C11-N12-H25 -52°; S2 on C5 axial; Cl9 on C8 equatorial; N12 on C11 axial | 0.105
5: C1-S2-C5-C6 -70°; C10-C11-N12-H25 44°; S2 on C5 axial; Cl9 on C8 equatorial; N12 on C11 axial | 0.161

### CS(=O)(=O)[C@@H]1CC[C@@H](F)[C@@H](C=O)C1

1: C1-S2-C5-C6 -167°; C8-C10-C11-O12 134°; S2 on C5 axial; F9 on C8 axial; C11 on C10 equatorial | 0.000
2: C1-S2-C5-C6 -171°; C8-C10-C11-O12 129°; S2 on C5 equatorial; F9 on C8 equatorial; C11 on C10 axial | 0.017
3: C1-S2-C5-C6 -64°; C8-C10-C11-O12 131°; S2 on C5 axial; F9 on C8 axial; C11 on C10 equatorial | 0.036
4: C1-S2-C5-C6 -68°; C8-C10-C11-O12 122°; S2 on C5 equatorial; F9 on C8 equatorial; C11 on C10 axial | 0.061
5: C1-S2-C5-C6 62°; C8-C10-C11-O12 126°; S2 on C5 equatorial; F9 on C8 equatorial; C11 on C10 axial | 0.119

### CS(=O)(=O)[C@@H]1CC[C@H](F)[C@@H](C=O)C1

1: C1-S2-C5-C6 -172°; C8-C10-C11-O12 130°; S2 on C5 equatorial; F9 on C8 axial; C11 on C10 axial | 0.000
2: C1-S2-C5-C6 -167°; C8-C10-C11-O12 125°; S2 on C5 axial; F9 on C8 equatorial; C11 on C10 equatorial | 0.031
3: C1-S2-C5-C6 -67°; C8-C10-C11-O12 122°; S2 on C5 equatorial; F9 on C8 axial; C11 on C10 axial | 0.043
4: C1-S2-C5-C6 60°; C8-C10-C11-O12 125°; S2 on C5 equatorial; F9 on C8 axial; C11 on C10 axial | 0.054
5: C1-S2-C5-C6 -63°; C8-C10-C11-O12 114°; S2 on C5 axial; F9 on C8 equatorial; C11 on C10 equatorial | 0.064